Vibrations (calculated, isolated molecules, harmonic)

C=C(C)/N=C/C=C/C1CCC1, C10H15N

Harmonic vibrations (cm^-1): 35, 62, 69, 90, 147, 184, 194, 227, 249, 280, 402, 409, 431, 528, 539, 581, 646, 747, 783, 802, 852, 867, 886, 913, 940, 953, 976, 988, 997, 1014, 1028, 1039, 1073, 1095, 1163, 1206, 1207, 1231, 1257, 1259, 1264, 1284, 1286, 1297, 1322, 1358, 1400, 1418, 1439, 1482, 1483, 1492, 1499, 1517, 1662, 1676, 1702, 3030, 3042, 3057, 3058, 3066, 3071, 3108, 3116, 3120, 3123, 3137, 3142, 3155, 3175, 3249
Zero-point energy: 142.4 kcal/mol
Entropy at 298.15 K (vibrations below 60 cm^-1 counted as 60): 453.8 J/(mol K)
Rotational constants (GHz): 4.373, 0.320, 0.309

C=C(C)/N=C\C=C/C1CCC1, C10H15N

Harmonic vibrations (cm^-1): 23, 41, 51, 93, 143, 181, 194, 203, 285, 364, 384, 412, 463, 554, 599, 632, 670, 774, 781, 790, 806, 837, 862, 912, 940, 950, 961, 965, 980, 1016, 1030, 1039, 1066, 1077, 1104, 1189, 1206, 1238, 1256, 1258, 1272, 1283, 1284, 1290, 1345, 1402, 1409, 1437, 1460, 1482, 1482, 1492, 1499, 1517, 1647, 1684, 1689, 3036, 3057, 3059, 3071, 3086, 3104, 3119, 3122, 3127, 3135, 3139, 3141, 3155, 3191, 3250
Zero-point energy: 142.7 kcal/mol
Entropy at 298.15 K (vibrations below 60 cm^-1 counted as 60): 451.6 J/(mol K)
Rotational constants (GHz): 3.481, 0.394, 0.383

C=C(C)/N=C\C=C\C1CCC1, C10H15N

Harmonic vibrations (cm^-1): 28, 44, 74, 89, 135, 170, 191, 224, 279, 338, 378, 409, 429, 512, 590, 633, 653, 769, 784, 804, 838, 853, 861, 914, 940, 953, 964, 966, 992, 1008, 1030, 1040, 1073, 1091, 1146, 1200, 1206, 1232, 1258, 1259, 1265, 1284, 1289, 1290, 1324, 1369, 1404, 1425, 1445, 1482, 1482, 1492, 1498, 1517, 1660, 1686, 1696, 3037, 3056, 3057, 3065, 3070, 3100, 3104, 3114, 3119, 3123, 3136, 3141, 3156, 3184, 3250
Zero-point energy: 142.5 kcal/mol
Entropy at 298.15 K (vibrations below 60 cm^-1 counted as 60): 453.0 J/(mol K)
Rotational constants (GHz): 2.950, 0.382, 0.379

C=C(C)/N=C/C=C/CC(C)=O, C9H13NO

Harmonic vibrations (cm^-1): 24, 34, 53, 85, 104, 122, 184, 188, 204, 252, 305, 344, 390, 459, 472, 505, 527, 590, 618, 745, 784, 848, 871, 873, 887, 963, 978, 994, 1012, 1027, 1040, 1074, 1118, 1176, 1191, 1222, 1286, 1297, 1324, 1355, 1393, 1401, 1416, 1440, 1453, 1474, 1483, 1486, 1499, 1664, 1675, 1710, 1780, 3013, 3036, 3042, 3044, 3078, 3109, 3115, 3141, 3156, 3166, 3169, 3175, 3250
Zero-point energy: 125.7 kcal/mol
Entropy at 298.15 K (vibrations below 60 cm^-1 counted as 60): 474.5 J/(mol K)
Rotational constants (GHz): 3.912, 0.318, 0.302

C=C(C)/N=C/C=C/CF, C7H10FN

Harmonic vibrations (cm^-1): 61, 68, 93, 153, 178, 187, 221, 316, 339, 362, 492, 523, 559, 671, 750, 794, 868, 880, 948, 979, 996, 1013, 1028, 1045, 1074, 1129, 1188, 1260, 1276, 1297, 1316, 1389, 1414, 1426, 1440, 1483, 1499, 1505, 1667, 1676, 1714, 3028, 3041, 3042, 3083, 3109, 3143, 3150, 3157, 3207, 3251
Zero-point energy: 97.9 kcal/mol
Entropy at 298.15 K (vibrations below 60 cm^-1 counted as 60): 415.1 J/(mol K)
Rotational constants (GHz): 5.441, 0.529, 0.502

C=C(C)/N=C/C=C\CF, C7H10FN

Harmonic vibrations (cm^-1): 18, 94, 102, 137, 184, 208, 232, 297, 395, 443, 461, 527, 562, 680, 735, 754, 874, 907, 978, 985, 999, 1008, 1033, 1039, 1063, 1076, 1080, 1231, 1252, 1301, 1360, 1393, 1414, 1441, 1454, 1480, 1484, 1499, 1645, 1678, 1693, 3042, 3050, 3069, 3108, 3117, 3144, 3157, 3176, 3196, 3252
Zero-point energy: 97.9 kcal/mol
Entropy at 298.15 K (vibrations below 60 cm^-1 counted as 60): 409.8 J/(mol K)
Rotational constants (GHz): 2.963, 0.770, 0.664